Relaxed molecules: computed positions (Å); atoms in the order of the SMILES, hydrogens last

{"atoms": ["C", "C", "C", "O", "C", "O", "P", "O", "O", "O", "C", "H", "H", "H", "H", "H", "H", "H", "H", "H", "H", "H"],
 "positions": [[-1.407, 1.175, -2.077], [-1.486, 0.424, -0.762], [-0.838, -0.95, -0.806], [-0.581, -1.281, 0.575], [-0.421, -0.091, 1.324], [0.882, -0.04, 1.907], [2.112, -0.605, 1.076], [2.243, -0.045, -0.265], [3.319, -0.327, 2.043], [2.0, -2.169, 1.192], [-0.7, 1.069, 0.377], [-1.939, 0.644, -2.867], [-1.848, 2.166, -1.986], [-0.367, 1.291, -2.384], [-2.529, 0.305, -0.462], [-1.48, -1.731, -1.207], [0.106, -0.916, -1.352], [-1.09, -0.134, 2.18], [3.909, 0.328, 1.661], [1.098, -2.431, 0.955], [-1.235, 1.874, 0.875], [0.252, 1.448, 0.004]]}

Bonds of each atom but hydrogen, with their lengths:
C1: C2 1.516, H12 1.090, H13 1.089, H14 1.091
C2: C1 1.516, C3 1.520, C11 1.527, H15 1.092
C3: C2 1.520, O4 1.443, H16 1.088, H17 1.091
O4: C3 1.443, C5 1.415
C5: O4 1.415, O6 1.428, C11 1.523, H18 1.087
O6: C5 1.428, P7 1.588
P7: O6 1.588, O8 1.459, O9 1.571, O10 1.572
O8: P7 1.459
O9: P7 1.571, H19 0.961
O10: P7 1.572, H20 0.969
C11: C2 1.527, C5 1.523, H21 1.087, H22 1.090

Double bond: P7=O8

SMILES: C[C@H]1CO[C@@H](OP(=O)(O)O)C1

---

{"atoms": ["C", "C", "C", "C", "C", "C", "C", "C", "C", "Si", "H", "H", "H", "H", "H", "H", "H", "H", "H", "H", "H", "H", "H", "H", "H", "H"],
 "positions": [[0.719, 0.964, 3.018], [0.318, 1.422, 1.833], [-0.992, 1.076, 1.196], [-0.843, 0.454, -0.205], [-0.271, 1.469, -1.162], [0.665, 1.203, -2.074], [1.229, -0.17, -2.291], [0.359, -1.234, -1.632], [-0.007, -0.836, -0.196], [-0.849, -2.269, 0.673], [0.096, 0.296, 3.6], [1.674, 1.245, 3.437], [0.969, 2.082, 1.271], [-1.546, 0.4, 1.85], [-1.595, 1.984, 1.094], [-1.858, 0.212, -0.548], [-0.66, 2.478, -1.082], [1.035, 2.005, -2.701], [2.246, -0.218, -1.889], [1.318, -0.363, -3.362], [-0.56, -1.354, -2.214], [0.873, -2.197, -1.649], [0.924, -0.63, 0.345], [-2.143, -2.553, 0.012], [-1.109, -2.001, 2.104], [0.007, -3.47, 0.573]]}

Bonds of each atom but hydrogen, with their lengths:
C1: C2 1.332, H11 1.083, H12 1.080
C2: C1 1.332, C3 1.497, H13 1.084
C3: C2 1.497, C4 1.540, H14 1.092, H15 1.095
C4: C3 1.540, C5 1.508, C9 1.537, H16 1.098
C5: C4 1.508, C6 1.334, H17 1.084
C6: C5 1.334, C7 1.500, H18 1.083
C7: C6 1.500, C8 1.524, H19 1.095, H20 1.092
C8: C7 1.524, C9 1.534, H21 1.094, H22 1.092
C9: C4 1.537, C8 1.534, Si10 1.876, H23 1.096
Si10: C9 1.876, H24 1.481, H25 1.479, H26 1.478

Double bonds: C1=C2, C5=C6

SMILES: C=CC[C@H]1C=CCC[C@@H]1[SiH3]

---

{"atoms": ["O", "C", "N", "C", "O", "C", "C", "C", "C", "N", "C", "C", "C", "O", "C", "F", "F", "F", "H", "H", "H", "H", "H", "H", "H"],
 "positions": [[0.942, 1.015, 3.207], [1.225, 0.744, 2.074], [1.985, 1.506, 1.208], [2.039, 1.028, -0.094], [2.691, 1.502, -0.981], [1.094, -0.173, -0.176], [-0.148, 0.225, -0.934], [-0.391, -0.304, -2.194], [-1.526, 0.1, -2.889], [-2.412, 0.976, -2.414], [-2.169, 1.48, -1.201], [-1.065, 1.143, -0.429], [0.865, -0.528, 1.305], [-0.448, -0.914, 1.656], [-0.69, -2.236, 1.58], [-0.391, -2.735, 0.374], [0.028, -2.931, 2.466], [-1.966, -2.435, 1.819], [2.453, 2.352, 1.494], [1.598, -0.973, -0.711], [0.288, -1.02, -2.635], [-1.731, -0.302, -3.872], [-2.897, 2.187, -0.825], [-0.947, 1.589, 0.549], [1.577, -1.293, 1.62]]}

Bonds of each atom but hydrogen, with their lengths:
O1: C2 1.199
C2: O1 1.199, N3 1.381, C13 1.529
N3: C2 1.381, C4 1.388, H19 1.008
C4: N3 1.388, O5 1.199, C6 1.530
O5: C4 1.199
C6: C4 1.530, C7 1.508, C13 1.540, H20 1.086
C7: C6 1.508, C8 1.388, C12 1.392
C8: C7 1.388, C9 1.391, H21 1.081
C9: C8 1.391, N10 1.333, H22 1.082
N10: C9 1.333, C11 1.336
C11: N10 1.336, C12 1.389, H23 1.082
C12: C7 1.392, C11 1.389, H24 1.081
C13: C2 1.529, C6 1.540, O14 1.413, H25 1.092
O14: C13 1.413, C15 1.346
C15: O14 1.346, F16 1.339, F17 1.335, F18 1.313
F16: C15 1.339
F17: C15 1.335
F18: C15 1.313

Double bonds: O1=C2, C4=O5
Aromatic bonds: C7:C8, C7:C12, C8:C9, C9:N10, N10:C11, C11:C12

SMILES: O=C1NC(=O)[C@H](c2ccncc2)[C@@H]1OC(F)(F)F

---

{"atoms": ["C", "C", "C", "O", "C", "C", "C", "C", "O", "C", "C", "C", "C", "H", "H", "H", "H", "H", "H", "H", "H", "H", "H", "H", "H", "H", "H", "H", "H"],
 "positions": [[-0.336, 2.094, -2.774], [-0.131, 1.752, -1.504], [0.483, 0.453, -1.076], [-0.406, -0.266, -0.225], [-1.502, -0.809, -0.912], [-2.423, -1.48, 0.044], [-2.247, -1.548, 1.367], [-3.239, -2.235, 2.199], [-3.159, -2.35, 3.402], [1.767, 0.676, -0.306], [1.695, 1.31, 1.104], [2.831, 0.355, 1.533], [2.485, -0.539, 0.322], [-0.758, 3.052, -3.043], [-0.075, 1.423, -3.582], [-0.401, 2.429, -0.7], [0.697, -0.157, -1.965], [-2.052, -0.031, -1.456], [-1.163, -1.538, -1.662], [-3.304, -1.938, -0.397], [-1.388, -1.109, 1.853], [-4.099, -2.659, 1.648], [2.453, 1.239, -0.941], [1.868, 2.381, 1.188], [0.757, 1.052, 1.591], [3.808, 0.823, 1.415], [2.768, -0.089, 2.523], [1.766, -1.309, 0.592], [3.307, -0.982, -0.237]]}

Bonds of each atom but hydrogen, with their lengths:
C1: C2 1.331, H14 1.081, H15 1.082
C2: C1 1.331, C3 1.499, H16 1.085
C3: C2 1.499, O4 1.425, C10 1.514, H17 1.099
O4: C3 1.425, C5 1.403
C5: O4 1.403, C6 1.487, H18 1.097, H19 1.099
C6: C5 1.487, C7 1.336, H20 1.086
C7: C6 1.336, C8 1.466, H21 1.080
C8: C7 1.466, O9 1.211, H22 1.106
O9: C8 1.211
C10: C3 1.514, C11 1.548, C13 1.545, H23 1.091
C11: C10 1.548, C12 1.545, H24 1.088, H25 1.088
C12: C11 1.545, C13 1.544, H26 1.090, H27 1.087
C13: C10 1.545, C12 1.544, H28 1.088, H29 1.088

Double bonds: C1=C2, C6=C7, C8=O9

SMILES: C=C[C@H](OC/C=C/C=O)C1CCC1

---

{"atoms": ["C", "C", "C", "C", "C", "C", "C", "C", "C", "C", "F", "C", "C", "H", "H", "H", "H", "H", "H", "H", "H", "H", "H", "H", "H", "H", "H", "H", "H", "H"],
 "positions": [[-2.609, -0.804, 1.349], [-1.474, -1.806, 1.171], [-1.915, -2.94, 0.254], [-0.21, -1.147, 0.621], [0.397, -0.091, 1.535], [1.729, 0.456, 1.013], [1.587, 1.174, -0.302], [1.982, 0.581, -1.499], [1.811, 1.228, -2.72], [1.236, 2.482, -2.723], [1.066, 3.118, -3.896], [0.831, 3.11, -1.559], [1.013, 2.446, -0.352], [-3.509, -1.302, 1.708], [-2.846, -0.329, 0.395], [-2.357, -0.02, 2.062], [-1.233, -2.231, 2.152], [-2.799, -3.444, 0.645], [-2.162, -2.551, -0.736], [-1.126, -3.682, 0.134], [0.539, -1.924, 0.438], [-0.438, -0.705, -0.354], [-0.298, 0.741, 1.661], [0.558, -0.523, 2.527], [2.151, 1.138, 1.754], [2.437, -0.367, 0.9], [2.431, -0.404, -1.481], [2.118, 0.775, -3.651], [0.389, 4.095, -1.606], [0.703, 2.926, 0.567]]}

Bonds of each atom but hydrogen, with their lengths:
C1: C2 1.524, H14 1.089, H15 1.092, H16 1.089
C2: C1 1.524, C3 1.524, C4 1.528, H17 1.096
C3: C2 1.524, H18 1.090, H19 1.092, H20 1.090
C4: C2 1.528, C5 1.523, H21 1.095, H22 1.095
C5: C4 1.523, C6 1.532, H23 1.091, H24 1.094
C6: C5 1.532, C7 1.505, H25 1.092, H26 1.091
C7: C6 1.505, C8 1.393, C13 1.396
C8: C7 1.393, C9 1.392, H27 1.083
C9: C8 1.392, C10 1.380, H28 1.080
C10: C9 1.380, F11 1.345, C12 1.383
F11: C10 1.345
C12: C10 1.383, C13 1.390, H29 1.081
C13: C7 1.396, C12 1.390, H30 1.082

Aromatic bonds: C7:C8, C7:C13, C8:C9, C9:C10, C10:C12, C12:C13

SMILES: CC(C)CCCc1ccc(F)cc1

---

{"atoms": ["C", "N", "C", "C", "C", "O", "C", "O", "C", "Si", "H", "H", "H", "H", "H", "H", "H", "H", "H", "H", "H", "H", "H"],
 "positions": [[-0.702, -1.913, -0.535], [-1.083, -0.516, -0.409], [-2.164, -0.18, -1.318], [-1.399, -0.184, 0.975], [-0.064, 0.145, 1.592], [0.53, -0.549, 2.384], [0.562, 1.448, 1.066], [-0.164, 2.388, 0.824], [2.04, 1.452, 0.896], [2.532, 0.64, -0.736], [0.102, -2.145, 0.161], [-1.545, -2.587, -0.324], [-0.347, -2.103, -1.546], [-3.079, -0.75, -1.106], [-1.855, -0.394, -2.339], [-2.386, 0.884, -1.241], [-1.888, -0.998, 1.52], [-2.022, 0.707, 0.998], [2.403, 2.479, 0.9], [2.505, 0.879, 1.699], [2.142, -0.782, -0.733], [3.997, 0.741, -0.868], [1.883, 1.334, -1.86]]}

Bonds of each atom but hydrogen, with their lengths:
C1: N2 1.453, H11 1.088, H12 1.100, H13 1.088
N2: C1 1.453, C3 1.452, C4 1.458
C3: N2 1.452, H14 1.099, H15 1.088, H16 1.090
C4: N2 1.458, C5 1.507, H17 1.095, H18 1.087
C5: C4 1.507, O6 1.209, C7 1.538
O6: C5 1.209
C7: C5 1.538, O8 1.212, C9 1.488
O8: C7 1.212
C9: C7 1.488, Si10 1.888, H19 1.089, H20 1.091
Si10: C9 1.888, H21 1.475, H22 1.474, H23 1.472

Double bonds: C5=O6, C7=O8

SMILES: CN(C)CC(=O)C(=O)C[SiH3]